Reaction energies (calculated, gas phase, 298.15 K, machine-learned potential, ±0.6 kcal/mol)

{"reaction": "CC(O)S(C)(=O)=O ⇌ CC(=O)S(C)(=O)=O + hydrogen ([H][H])", "delta_h_kcal_per_mol": 21.0}
{"reaction": "CC(O)S(C)(=O)=O + methane (C) ⇌ ethane (CC) + CS(=O)(=O)CO", "delta_h_kcal_per_mol": 7.5}
{"reaction": "CC(O)S(C)(=O)=O ⇌ C=CS(C)(=O)=O + water (O)", "delta_h_kcal_per_mol": 16.0}
{"reaction": "CC(O)S(C)(=O)=O + chlorine (ClCl) ⇌ CS(=O)(=O)C(O)CCl + hydrogen chloride (Cl)", "delta_h_kcal_per_mol": -24.6}
{"reaction": "CC(O)S(C)(=O)=O + chlorine (ClCl) ⇌ CC(O)(Cl)S(C)(=O)=O + hydrogen chloride (Cl)", "delta_h_kcal_per_mol": -29.6}
{"reaction": "N#CN(C(=O)O)C1CO1 + chlorine (ClCl) ⇌ N#CN(C(=O)O)C1(Cl)CO1 + hydrogen chloride (Cl)", "delta_h_kcal_per_mol": -25.5}
{"reaction": "N#CN(C(=O)O)C1CO1 + methylamine (CN) ⇌ CNC(=O)N(C#N)C1CO1 + water (O)", "delta_h_kcal_per_mol": -10.1}
{"reaction": "N#CN(C(=O)O)C1CO1 + methanol (CO) ⇌ COC(=O)N(C#N)C1CO1 + water (O)", "delta_h_kcal_per_mol": -5.7}
{"reaction": "N#CN(C(=O)O)C1CO1 + water (O) ⇌ N#CNC1CO1 + O=C(O)O", "delta_h_kcal_per_mol": -0.9}
{"reaction": "N#CN(C(=O)O)C1CO1 + water (O) ⇌ N#CN(C(=O)O)C(O)CO", "delta_h_kcal_per_mol": -26.4}
{"reaction": "N#CN(C(=O)O)C1CO1 + chlorine (ClCl) ⇌ N#CN(C(=O)O)C1OC1Cl + hydrogen chloride (Cl)", "delta_h_kcal_per_mol": -27.3}
{"reaction": "N#CN(C(=O)O)C1CO1 + water (O) ⇌ NC(=O)N(C(=O)O)C1CO1", "delta_h_kcal_per_mol": -37.0}
{"reaction": "NC1CCN(S)C1 + chlorine (ClCl) ⇌ NC1CCN(S)C1Cl + hydrogen chloride (Cl)", "delta_h_kcal_per_mol": -36.2}
{"reaction": "NC1CCN(S)C1 + chlorine (ClCl) ⇌ NC1CC(Cl)N(S)C1 + hydrogen chloride (Cl)", "delta_h_kcal_per_mol": -33.6}
{"reaction": "NCc1cc(N)cs1 + chlorine (ClCl) ⇌ Nc1csc(C(N)Cl)c1 + hydrogen chloride (Cl)", "delta_h_kcal_per_mol": -34.3}
{"reaction": "NCc1cc(N)cs1 + methane (C) ⇌ methylamine (CN) + Cc1cc(N)cs1", "delta_h_kcal_per_mol": 4.2}
{"reaction": "NCc1cc(N)cs1 + nitric acid (O[N+](=O)[O-]) ⇌ NCc1scc(N)c1[N+](=O)[O-] + water (O)", "delta_h_kcal_per_mol": -31.6}
{"reaction": "NCc1cc(N)cs1 + chlorine (ClCl) ⇌ NCc1scc(N)c1Cl + hydrogen chloride (Cl)", "delta_h_kcal_per_mol": -30.3}
{"reaction": "NCc1cc(N)cs1 + nitric acid (O[N+](=O)[O-]) ⇌ NCc1cc(N)c([N+](=O)[O-])s1 + water (O)", "delta_h_kcal_per_mol": -33.8}
{"reaction": "NCc1cc(N)cs1 + chlorine (ClCl) ⇌ NCc1cc(N)c(Cl)s1 + hydrogen chloride (Cl)", "delta_h_kcal_per_mol": -27.0}